Computed bond strengths (gas phase, 298.15 K, from a machine-learned potential, ±0.5 kcal/mol)

CC(C)(C)CC=CBr:

bond	radicals formed	bond dissociation enthalpy (kcal/mol)
C-C	C[C](C)C (tert-butyl radical) + [CH2]C=CBr	71.8
C-Br	[CH]=CCC(C)(C)C + [Br] (bromine atom)	81.5
C-H	CC(C)(C)[CH]C=CBr + [H] (hydrogen atom)	85.7
C-C	[CH3] (methyl radical) + C[C](C)CC=CBr	87.7
C-C	[CH2]C(C)(C)C + [CH]=CBr	101.4
C-H	[CH2]C(C)(C)CC=CBr + [H] (hydrogen atom)	102.6
C-H	CC(C)(C)C[C]=CBr + [H] (hydrogen atom)	105.3
C-H	CC(C)(C)CC=[C]Br + [H] (hydrogen atom)	108.6

CC(C)(C)CC=CC(F)(F)F:

bond	radicals formed	bond dissociation enthalpy (kcal/mol)
C-C	C[C](C)C (tert-butyl radical) + [CH2]C=CC(F)(F)F	73.3
C-H	CC(C)(C)[CH]C=CC(F)(F)F + [H] (hydrogen atom)	87.2
C-C	[CH3] (methyl radical) + C[C](C)CC=CC(F)(F)F	87.6
C-H	[CH2]C(C)(C)CC=CC(F)(F)F + [H] (hydrogen atom)	102.7
C-C	[CH2]C(C)(C)C + [CH]=CC(F)(F)F	104.1
C-H	CC(C)(C)C[C]=CC(F)(F)F + [H] (hydrogen atom)	108.9
C-C	[CH]=CCC(C)(C)C + F[C](F)F	110.5
C-H	CC(C)(C)CC=[C]C(F)(F)F + [H] (hydrogen atom)	113.7
C-F	CC(C)(C)CC=C[C](F)F + [F] (fluorine atom)	116.8